Conformers of C[Si](C)(C)[C@H]1CC[C@@H](B(O)O)C1=O, calculated (gas phase, atoms numbered as in the SMILES, hydrogens last, machine-learned potential, ±0.1 kcal/mol)

conformer	shape	relative energy (kcal/mol)
1	C1-Si2-C5-C6 167°; C7-C8-B9-O10 -28°; C8-B9-O10-H29 -179°; C8-B9-O11-H30 -4°; hydrogen bond O11-H···O13 1.94 Å	0.00
2	C1-Si2-C5-C6 50°; C7-C8-B9-O10 160°; C8-B9-O10-H29 -5°; C8-B9-O11-H30 -179°; hydrogen bond O10-H···O13 2.09 Å	1.29
3	C1-Si2-C5-C6 169°; C7-C8-B9-O10 152°; C8-B9-O10-H29 -3°; C8-B9-O11-H30 1°; hydrogen bond O10-H···O13 1.95 Å	2.75
4	C1-Si2-C5-C6 -64°; C7-C8-B9-O10 -28°; C8-B9-O10-H29 1°; C8-B9-O11-H30 -4°; hydrogen bond O11-H···O13 1.95 Å	2.81